Calculated interaction energies (isolated molecules, molecules kept rigid in the shapes that they have in contact, zero with the same shapes far apart, from a machine-learned potential, ±0.1 kcal/mol)

C#CC[P@@H]C and C, P···C:

{"distance_angstrom": 3.82, "energy_kcal_per_mol": -0.7}
{"distance_angstrom": 4.02, "energy_kcal_per_mol": -1.5}
{"distance_angstrom": 4.22, "energy_kcal_per_mol": -1.7}
{"distance_angstrom": 4.42, "energy_kcal_per_mol": -1.6}
{"distance_angstrom": 4.62, "energy_kcal_per_mol": -1.4}
{"distance_angstrom": 4.92, "energy_kcal_per_mol": -1.0}
{"distance_angstrom": 5.22, "energy_kcal_per_mol": -0.7}
{"distance_angstrom": 5.72, "energy_kcal_per_mol": -0.4}
{"distance_angstrom": 6.22, "energy_kcal_per_mol": -0.2}
{"distance_angstrom": 7.22, "energy_kcal_per_mol": -0.1}
{"distance_angstrom": 8.22, "energy_kcal_per_mol": 0.0}
{"distance_angstrom": 10.22, "energy_kcal_per_mol": 0.0}

C#CCBr and C#C, Br···C:

{"distance_angstrom": 3.35, "energy_kcal_per_mol": -1.2}
{"distance_angstrom": 3.55, "energy_kcal_per_mol": -2.2}
{"distance_angstrom": 3.75, "energy_kcal_per_mol": -2.5}
{"distance_angstrom": 3.95, "energy_kcal_per_mol": -2.3}
{"distance_angstrom": 4.15, "energy_kcal_per_mol": -2.1}
{"distance_angstrom": 4.45, "energy_kcal_per_mol": -1.6}
{"distance_angstrom": 4.75, "energy_kcal_per_mol": -1.2}
{"distance_angstrom": 5.25, "energy_kcal_per_mol": -0.7}
{"distance_angstrom": 5.75, "energy_kcal_per_mol": -0.4}
{"distance_angstrom": 6.75, "energy_kcal_per_mol": -0.2}
{"distance_angstrom": 7.75, "energy_kcal_per_mol": -0.1}
{"distance_angstrom": 9.75, "energy_kcal_per_mol": 0.0}

O=CC(Cl)Cl and C, Cl···C:

{"distance_angstrom": 3.49, "energy_kcal_per_mol": -0.7}
{"distance_angstrom": 3.69, "energy_kcal_per_mol": -1.4}
{"distance_angstrom": 3.89, "energy_kcal_per_mol": -1.5}
{"distance_angstrom": 4.09, "energy_kcal_per_mol": -1.4}
{"distance_angstrom": 4.29, "energy_kcal_per_mol": -1.2}
{"distance_angstrom": 4.59, "energy_kcal_per_mol": -0.9}
{"distance_angstrom": 4.89, "energy_kcal_per_mol": -0.7}
{"distance_angstrom": 5.39, "energy_kcal_per_mol": -0.4}
{"distance_angstrom": 5.89, "energy_kcal_per_mol": -0.2}
{"distance_angstrom": 6.89, "energy_kcal_per_mol": -0.1}
{"distance_angstrom": 7.89, "energy_kcal_per_mol": 0.0}
{"distance_angstrom": 9.89, "energy_kcal_per_mol": 0.0}

Nc1ccco1 and Br, C···Br:

{"distance_angstrom": 3.19, "energy_kcal_per_mol": -2.2}
{"distance_angstrom": 3.39, "energy_kcal_per_mol": -4.4}
{"distance_angstrom": 3.59, "energy_kcal_per_mol": -5.0}
{"distance_angstrom": 3.79, "energy_kcal_per_mol": -4.7}
{"distance_angstrom": 3.99, "energy_kcal_per_mol": -4.1}
{"distance_angstrom": 4.29, "energy_kcal_per_mol": -3.1}
{"distance_angstrom": 4.59, "energy_kcal_per_mol": -2.3}
{"distance_angstrom": 5.09, "energy_kcal_per_mol": -1.4}
{"distance_angstrom": 5.59, "energy_kcal_per_mol": -0.8}
{"distance_angstrom": 6.59, "energy_kcal_per_mol": -0.3}
{"distance_angstrom": 7.59, "energy_kcal_per_mol": -0.2}
{"distance_angstrom": 9.59, "energy_kcal_per_mol": 0.0}

NCOC=O and CC(N)=O, O···H:

{"distance_angstrom": 1.56, "energy_kcal_per_mol": -3.1}
{"distance_angstrom": 1.76, "energy_kcal_per_mol": -8.0}
{"distance_angstrom": 1.96, "energy_kcal_per_mol": -9.1}
{"distance_angstrom": 2.16, "energy_kcal_per_mol": -8.5}
{"distance_angstrom": 2.36, "energy_kcal_per_mol": -7.4}
{"distance_angstrom": 2.66, "energy_kcal_per_mol": -5.6}
{"distance_angstrom": 2.96, "energy_kcal_per_mol": -4.2}
{"distance_angstrom": 3.46, "energy_kcal_per_mol": -2.6}
{"distance_angstrom": 3.96, "energy_kcal_per_mol": -1.6}
{"distance_angstrom": 4.96, "energy_kcal_per_mol": -0.7}
{"distance_angstrom": 5.96, "energy_kcal_per_mol": -0.4}
{"distance_angstrom": 7.96, "energy_kcal_per_mol": -0.2}

N[C@@](O)(F)CCl and c1cc[nH]c1, N···H:

{"distance_angstrom": 1.72, "energy_kcal_per_mol": -2.9}
{"distance_angstrom": 1.92, "energy_kcal_per_mol": -6.2}
{"distance_angstrom": 2.12, "energy_kcal_per_mol": -6.9}
{"distance_angstrom": 2.32, "energy_kcal_per_mol": -6.5}
{"distance_angstrom": 2.52, "energy_kcal_per_mol": -5.7}
{"distance_angstrom": 2.82, "energy_kcal_per_mol": -4.3}
{"distance_angstrom": 3.12, "energy_kcal_per_mol": -3.2}
{"distance_angstrom": 3.62, "energy_kcal_per_mol": -1.9}
{"distance_angstrom": 4.12, "energy_kcal_per_mol": -1.1}
{"distance_angstrom": 5.12, "energy_kcal_per_mol": -0.4}
{"distance_angstrom": 6.12, "energy_kcal_per_mol": -0.2}
{"distance_angstrom": 8.12, "energy_kcal_per_mol": -0.1}